Bond lengths and angles, computed (gas phase, atoms numbered as in the SMILES, hydrogens last)

C=C[C@@H](S/C=C/P(C)C)[C@@H]1CO1:

{"bond": "C1=C2", "length_angstrom": 1.332}
{"bond": "C2-C3", "length_angstrom": 1.498}
{"bond": "C3-S4", "length_angstrom": 1.828}
{"bond": "S4-C5", "length_angstrom": 1.748}
{"bond": "C5=C6", "length_angstrom": 1.339}
{"bond": "C6-P7", "length_angstrom": 1.811}
{"bond": "P7-C8", "length_angstrom": 1.840}
{"bond": "P7-C9", "length_angstrom": 1.839}
{"bond": "C3-C10", "length_angstrom": 1.501}
{"bond": "C10-C11", "length_angstrom": 1.457}
{"bond": "C11-O12", "length_angstrom": 1.434}
{"bond": "O12-C10", "length_angstrom": 1.429}

{"angle": "C1-C2-C3", "value_degrees": 124.8}
{"angle": "C2-C3-S4", "value_degrees": 111.3}
{"angle": "C2-C3-C10", "value_degrees": 114.4}
{"angle": "S4-C3-C10", "value_degrees": 109.8}
{"angle": "C3-S4-C5", "value_degrees": 100.7}
{"angle": "S4-C5-C6", "value_degrees": 123.3}
{"angle": "C5-C6-P7", "value_degrees": 120.5}
{"angle": "C6-P7-C8", "value_degrees": 99.2}
{"angle": "C6-P7-C9", "value_degrees": 99.3}
{"angle": "C8-P7-C9", "value_degrees": 98.5}
{"angle": "C3-C10-C11", "value_degrees": 121.0}
{"angle": "C3-C10-O12", "value_degrees": 115.9}
{"angle": "C11-C10-O12", "value_degrees": 59.6}
{"angle": "C10-C11-O12", "value_degrees": 59.2}

C=C[C@@H](S/C=C/P(C)C)[C@H]1CO1:

{"bond": "C1=C2", "length_angstrom": 1.332}
{"bond": "C2-C3", "length_angstrom": 1.493}
{"bond": "C3-S4", "length_angstrom": 1.830}
{"bond": "S4-C5", "length_angstrom": 1.746}
{"bond": "C5=C6", "length_angstrom": 1.339}
{"bond": "C6-P7", "length_angstrom": 1.809}
{"bond": "P7-C8", "length_angstrom": 1.839}
{"bond": "P7-C9", "length_angstrom": 1.840}
{"bond": "C3-C10", "length_angstrom": 1.505}
{"bond": "C10-C11", "length_angstrom": 1.460}
{"bond": "C11-O12", "length_angstrom": 1.432}
{"bond": "O12-C10", "length_angstrom": 1.423}

{"angle": "C1-C2-C3", "value_degrees": 123.5}
{"angle": "C2-C3-S4", "value_degrees": 111.1}
{"angle": "C2-C3-C10", "value_degrees": 111.2}
{"angle": "S4-C3-C10", "value_degrees": 106.7}
{"angle": "C3-S4-C5", "value_degrees": 100.1}
{"angle": "S4-C5-C6", "value_degrees": 123.7}
{"angle": "C5-C6-P7", "value_degrees": 120.5}
{"angle": "C6-P7-C8", "value_degrees": 99.0}
{"angle": "C6-P7-C9", "value_degrees": 99.6}
{"angle": "C8-P7-C9", "value_degrees": 98.3}
{"angle": "C3-C10-C11", "value_degrees": 120.2}
{"angle": "C3-C10-O12", "value_degrees": 116.3}
{"angle": "C11-C10-O12", "value_degrees": 59.5}
{"angle": "C10-C11-O12", "value_degrees": 58.9}